**Computed bonds broken and formed (isolated molecules, 298.15 K, bond dissociation enthalpies in kcal/mol, machine-learned potential, ±0.5 kcal/mol)**

OC(CF)CBr + OO -> OC(Br)C(O)CF + O
Broken: C-H in OC(CF)CBr 100.3, O-O in OO 50.1
Formed: C-O in OC(Br)C(O)CF 98.8, H-O in O 118.6
ΔH = 150.4 - 217.4 = -67.0 kcal/mol